Conformers, computed (gas phase, atoms numbered as in the SMILES, hydrogens last, from a machine-learned potential, ±0.4 kJ/mol)

C#CC(F)(F)[C@@H]1Cc2c(NC(=O)CCOc3nnns3)csc21

conformer  shape                                                                                                   energy above the lowest (kJ/mol)
1          C2-C3-C6-C7 -72°; C8-C9-N10-C11 -164°; C9-N10-C11-O12 -13°; N10-C11-C13-C14 -103°; C11-C13-C14-O15 38°  0.00
2          C2-C3-C6-C7 49°; C8-C9-N10-C11 -1°; C9-N10-C11-O12 1°; N10-C11-C13-C14 -134°; C11-C13-C14-O15 61°       3.44
3          C2-C3-C6-C7 -71°; C8-C9-N10-C11 7°; C9-N10-C11-O12 0°; N10-C11-C13-C14 118°; C11-C13-C14-O15 -52°       4.91
4          C2-C3-C6-C7 -71°; C8-C9-N10-C11 8°; C9-N10-C11-O12 -1°; N10-C11-C13-C14 -117°; C11-C13-C14-O15 54°      5.15
5          C2-C3-C6-C7 48°; C8-C9-N10-C11 -10°; C9-N10-C11-O12 2°; N10-C11-C13-C14 -160°; C11-C13-C14-O15 -173°    6.71

C[C@@](/C=N\c1nc([Si](C)(C)C)cnc1CO)(c1c[nH]cn1)C(F)F

conformer  shape                                                                                                                              energy above the lowest (kJ/mol)
1          C1-C2-C3-N4 159°; C3-N4-C5-N6 72°; N6-C7-Si8-C9 -66°; N13-C14-C15-O16 -9°; C14-C15-O16-H41 13°; hydrogen bond O16-H···N13 2.02 Å   0.00
2          C1-C2-C3-N4 86°; C3-N4-C5-N6 -78°; N6-C7-Si8-C9 172°; N13-C14-C15-O16 21°; C14-C15-O16-H41 -25°; hydrogen bond O16-H···N13 2.05 Å  2.48
3          C1-C2-C3-N4 84°; C3-N4-C5-N6 -76°; N6-C7-Si8-C9 -178°; N13-C14-C15-O16 9°; C14-C15-O16-H41 -13°; hydrogen bond O16-H···N13 2.02 Å  9.00
4          C1-C2-C3-N4 143°; C3-N4-C5-N6 84°; N6-C7-Si8-C9 177°; N13-C14-C15-O16 -7°; C14-C15-O16-H41 10°; hydrogen bond O16-H···N13 2.00 Å   11.98

C[P@@](c1cccc(C(=O)n2ncnn2)c1)[C@@H](C(N)=O)[C@@H](N)C(N)=O

conformer  shape                                                                                                                                                               energy above the lowest (kJ/mol)
1          C1-P2-C3-C4 7°; C6-C7-C8-O9 -26°; C7-C8-N10-N11 157°; C1-P2-C16-C17 82°; P2-C16-C17-N18 43°; hydrogen bond N18-H···O24 2.23 Å                                       0.00
2          C1-P2-C3-C4 13°; C6-C7-C8-O9 -30°; C7-C8-N10-N11 163°; C1-P2-C16-C17 65°; P2-C16-C17-N18 -177°; hydrogen bond N18-H···N21 2.07 Å; hydrogen bond N21-H···O24 2.09 Å  8.15
3          C1-P2-C3-C4 -138°; C6-C7-C8-O9 -151°; C7-C8-N10-N11 -164°; C1-P2-C16-C17 69°; P2-C16-C17-N18 179°; hydrogen bond N18-H···N21 2.09 Å                                 9.64
4          C1-P2-C3-C4 39°; C6-C7-C8-O9 27°; C7-C8-N10-N11 -162°; C1-P2-C16-C17 37°; P2-C16-C17-N18 78°; hydrogen bond N18-H···N21 2.01 Å                                      11.89
5          C1-P2-C3-C4 37°; C6-C7-C8-O9 -27°; C7-C8-N10-N11 -28°; C1-P2-C16-C17 51°; P2-C16-C17-N18 74°; hydrogen bond N18-H···O24 1.85 Å; hydrogen bond N23-H···N11 2.28 Å    14.83

C[P@@](c1cccc(C(=O)n2ncnn2)c1)[C@@H](C(N)=O)[C@H](N)C(N)=O

conformer  shape                                                                                                                               energy above the lowest (kJ/mol)
1          C1-P2-C3-C4 -165°; C6-C7-C8-O9 30°; C7-C8-N10-N11 27°; C1-P2-C16-C17 169°; P2-C16-C17-N18 -134°; hydrogen bond N21-H···O19 2.27 Å   0.00
2          C1-P2-C3-C4 179°; C6-C7-C8-O9 27°; C7-C8-N10-N11 -161°; C1-P2-C16-C17 -170°; P2-C16-C17-N18 -64°; hydrogen bond N21-H···O19 2.17 Å  4.08
3          C1-P2-C3-C4 63°; C6-C7-C8-O9 24°; C7-C8-N10-N11 -160°; C1-P2-C16-C17 -9°; P2-C16-C17-N18 96°; hydrogen bond N18-H···O24 1.83 Å      8.55
4          C1-P2-C3-C4 -147°; C6-C7-C8-O9 -26°; C7-C8-N10-N11 162°; C1-P2-C16-C17 55°; P2-C16-C17-N18 73°; hydrogen bond N18-H···O24 1.84 Å    9.37
5          C1-P2-C3-C4 -160°; C6-C7-C8-O9 150°; C7-C8-N10-N11 162°; C1-P2-C16-C17 -30°; P2-C16-C17-N18 102°; hydrogen bond N18-H···O24 1.87 Å  12.51

C[P@@](c1cccc(C(=O)n2ncnn2)c1)[C@H](C(N)=O)[C@@H](N)C(N)=O

conformer  shape                                                                                                                                                                energy above the lowest (kJ/mol)
1          C1-P2-C3-C4 20°; C6-C7-C8-O9 -28°; C7-C8-N10-N11 162°; C1-P2-C16-C17 -43°; P2-C16-C17-N18 126°; hydrogen bond N21-H···O19 2.25 Å                                     0.00
2          C1-P2-C3-C4 -164°; C6-C7-C8-O9 153°; C7-C8-N10-N11 161°; C1-P2-C16-C17 -161°; P2-C16-C17-N18 136°; hydrogen bond N21-H···O19 2.25 Å                                  6.45
3          C1-P2-C3-C4 -171°; C6-C7-C8-O9 -154°; C7-C8-N10-N11 -160°; C1-P2-C16-C17 -161°; P2-C16-C17-N18 135°; hydrogen bond N21-H···O19 2.24 Å                                6.82
4          C1-P2-C3-C4 -139°; C6-C7-C8-O9 -20°; C7-C8-N10-N11 -32°; C1-P2-C16-C17 -68°; P2-C16-C17-N18 91°; hydrogen bond N21-H···O19 2.16 Å                                    9.50
5          C1-P2-C3-C4 11°; C6-C7-C8-O9 -26°; C7-C8-N10-N11 -33°; C1-P2-C16-C17 -164°; P2-C16-C17-N18 102°; hydrogen bond N21-H···O24 2.15 Å; hydrogen bond N23-H···O19 1.94 Å  12.28

C=CCOC(=O)/C=C/c1ccc(N)cc1

conformer  shape                                                                                    energy above the lowest (kJ/mol)
1          C1-C2-C3-O4 118°; C2-C3-O4-C5 80°; C3-O4-C5-O6 0°; O4-C5-C7-C8 179°; C7-C8-C9-C10 -179°  0.00
2          C1-C2-C3-O4 1°; C2-C3-O4-C5 -180°; C3-O4-C5-O6 0°; O4-C5-C7-C8 -180°; C7-C8-C9-C10 2°    0.72
3          C1-C2-C3-O4 126°; C2-C3-O4-C5 -179°; C3-O4-C5-O6 0°; O4-C5-C7-C8 -177°; C7-C8-C9-C10 6°  0.98
4          C1-C2-C3-O4 124°; C2-C3-O4-C5 176°; C3-O4-C5-O6 0°; O4-C5-C7-C8 -1°; C7-C8-C9-C10 0°     3.12
5          C1-C2-C3-O4 2°; C2-C3-O4-C5 -178°; C3-O4-C5-O6 1°; O4-C5-C7-C8 3°; C7-C8-C9-C10 -176°    3.36